**Electron affinities of radicals, computed (isolated molecules, 298.15 K, ±0.5 kcal/mol)**

radical: anion | electron affinity (kcal/mol)
- COc1ccc(C[O])cn1: COc1ccc(C[O-])cn1 | 52.7
- C=CC[N]S(=O)(=O)c1cccc(S(C)(=O)=O)c1: C=CC[N-]S(=O)(=O)c1cccc(S(C)(=O)=O)c1 | 82.4
- [CH2]S(=O)(=O)c1cccc(S(=O)(=O)NCC=C)c1: C=CCNS(=O)(=O)c1cccc(S([CH2-])(=O)=O)c1 | 64.2
- C=CC[CH]C(=O)N=[N+]=[N-]: C=CC[CH-]C(=O)N=[N+]=[N-] | 53.3
- [NH]CNC(=O)Cc1ccccc1: [NH-]CNC(=O)Cc1ccccc1 | 34.9
- NC[N]C(=O)Cc1ccccc1: NC[N-]C(=O)Cc1ccccc1 | 67.8
- NCNC(=O)[CH]c1ccccc1: NCNC(=O)[CH-]c1ccccc1 | 45.1